Calculated tautomeric equilibria (isolated molecules, 298.15 K, machine-learned potential, ±1.9 kJ/mol):

tautomer A: tautomer B, ΔH (A to B) (kJ/mol), ΔG (A to B) (kJ/mol), B at equilibrium (%)
- NC(=O)c1cccnc1C=O: N=C(O)c1cccnc1C=O, 48.6, 50.2, <1
- NC(=O)c1cccnc1Cl: N=C(O)c1cccnc1Cl, 52.4, 53.8, <1
- NC(=O)c1cccnc1F: N=C(O)c1cccnc1F, 54.8, 56.2, <1
- NC(=O)c1cccnc1OO: N=C(O)c1cccnc1OO, 54.8, 56.5, <1
- NC(=O)c1cccnc1O[N+](=O)[O-]: N=C(O)c1cccnc1O[N+](=O)[O-], 58.2, 59.7, <1
- NC(=O)c1cccnc1[N+](=O)[O-]: N=C(O)c1cccnc1[N+](=O)[O-], 55.0, 55.4, <1
- NC(=O)c1ncccc1C(=O)O: N=C(O)c1ncccc1C(=O)O, 41.8, 43.7, <1
- NC(=O)c1ncccc1O: NC(=O)C1=NC=CCC1=O, 150.3, 144.2, <1
- NC(=O)c1ncccc1O: N=C(O)C1=NC=CCC1=O, 195.6, 191.5, <1
- NC(=O)c1ncccc1O: NC(=O)C1N=CC=CC1=O, 141.9, 136.1, <1
- NC(=O)c1ncccc1O: N=C(O)c1ncccc1O, 42.3, 44.4, <1